Proton affinities, computed (gas phase, 298.15 K, ±1.9 kJ/mol)

O=C=CCl:

ion formed	atom	proton affinity (kJ/mol)
[OH+]=C=CCl	O	628

O=C=CF:

ion formed	atom	proton affinity (kJ/mol)
[OH+]=C=CF	O	616

O=C=CO:

ion formed	atom	proton affinity (kJ/mol)
O=C=C[OH2+]	O	707
OC=C=[OH+]	O	669

O=C=COC(F)(F)F:

ion formed	atom	proton affinity (kJ/mol)
O=C=C[OH+]C(F)(F)F	O	647
[OH+]=C=COC(F)(F)F	O	622

CP(C)C=CB(O)O:

ion formed	atom	proton affinity (kJ/mol)
C[PH+](C)C=CB(O)O	P	958

CS(=O)(=O)C=CB(O)O:

ion formed	atom	proton affinity (kJ/mol)
CS(=O)(=[OH+])C=CB(O)O	O	823

CS(=O)C=CB(O)O:

ion formed	atom	proton affinity (kJ/mol)
CS(=[OH+])C=CB(O)O	O	882
CS(=O)C=CB(O)[OH2+]	O	784